## Deprotonation enthalpies of O=C1OC(CO)CC1C(F)(F)F, computed (gas phase, 298.15 K, from a machine-learned potential, ±0.5 kcal/mol)

{"ion_formed": "O=C1OC(CO)C[C-]1C(F)(F)F", "atom": "C", "deprotonation_enthalpy_kcal_per_mol": 345.2}
{"ion_formed": "O=C1OC(C[O-])CC1C(F)(F)F", "atom": "O", "deprotonation_enthalpy_kcal_per_mol": 354.1}